## Computed molecules in contact (gas phase, best geometry found, against the relaxed molecules far apart, ±0.4 kJ/mol)

pair: energy gained on contact (kJ/mol)
- [SiH3]/C=C/CBr with CN (methylamine): 20
- N=CCN with O=c1cccc[nH]1 (2-pyridone): 48
- OO (hydrogen peroxide) with O=S=O (sulfur dioxide): 24
- C[NH3+] (methylammonium) with COC=O (methyl formate): 91
- Oc1ccccc1 (phenol) with O=C=O (carbon dioxide): 14
- CC[C@@H]1C=CC1 with ClC(Cl)Cl (chloroform): 18
- CS/C=N/CS with FC(F)F (fluoroform): 20
- ClC1=NNCC1 with CC(=O)O (acetic acid): 53
- FC(F)[C@@H](F)Cl with COC (dimethyl ether): 26
- O=C[O-] (formate) with Fc1ccccc1 (fluorobenzene): 56
- [SiH3]N1C=CCC1 with O=c1cc[nH]c(=O)[nH]1 (uracil): 35
- ClC(Cl)Cl (chloroform) with CS(C)(=O)=O (dimethyl sulfone): 28